## Enthalpies of homolysis (computed, isolated molecules, 298.15 K, from a machine-learned potential, ±1.9 kJ/mol)

### CC(C#N)CBr

| bond | radicals formed | enthalpy of homolysis (kJ/mol) |
| --- | --- | --- |
| C-C | methyl radical, [CH3] + N#C[CH]CBr | 343 |
| C-C | C[CH]CBr + [C]#N | 478 |
| C-C | C[CH]C#N + [CH2]Br | 334 |
| C-Br | [CH2]C(C)C#N + bromine atom, [Br] | 296 |
| C-H | [CH2]C(C#N)CBr + hydrogen atom, [H] | 433 |
| C-H | C[C](C#N)CBr + hydrogen atom, [H] | 372 |
| C-H | CC(C#N)[CH]Br + hydrogen atom, [H] | 417 |

### CC(C#N)CC(=O)O

| bond | radicals formed | enthalpy of homolysis (kJ/mol) |
| --- | --- | --- |
| C-C | methyl radical, [CH3] + N#C[CH]CC(=O)O | 346 |
| C-C | C[CH]CC(=O)O + [C]#N | 497 |
| C-C | C[CH]C#N + [CH2]C(=O)O | 323 |
| C-C | [CH2]C(C)C#N + O=[C]O | 392 |
| C-O | CC(C#N)C[C]=O + hydroxyl radical, [OH] | 460 |
| C-H | [CH2]C(C#N)CC(=O)O + hydrogen atom, [H] | 432 |
| C-H | C[C](C#N)CC(=O)O + hydrogen atom, [H] | 382 |
| C-H | CC(C#N)[CH]C(=O)O + hydrogen atom, [H] | 402 |
| O-H | CC(C#N)CC([O])=O + hydrogen atom, [H] | 465 |

### CC(C#N)CCc1ccccc1

| bond | radicals formed | enthalpy of homolysis (kJ/mol) |
| --- | --- | --- |
| C-C | methyl radical, [CH3] + N#C[CH]CCc1ccccc1 | 348 |
| C-C | C[CH]CCc1ccccc1 + [C]#N | 506 |
| C-C | C[CH]C#N + [CH2]Cc1ccccc1 | 348 |
| C-C | [CH2]C(C)C#N + benzyl radical, [CH2]c1ccccc1 | 336 |
| C-C | [CH2]CC(C)C#N + phenyl radical, [c]1ccccc1 | 435 |
| C-H | [CH2]C(C#N)CCc1ccccc1 + hydrogen atom, [H] | 431 |
| C-H | C[C](C#N)CCc1ccccc1 + hydrogen atom, [H] | 377 |
| C-H | CC(C#N)[CH]Cc1ccccc1 + hydrogen atom, [H] | 422 |
| C-H | CC(C#N)C[CH]c1ccccc1 + hydrogen atom, [H] | 374 |
| C-H | CC(C#N)CCc1[c]cccc1 + hydrogen atom, [H] | 470 |
| C-H | CC(C#N)CCc1c[c]ccc1 + hydrogen atom, [H] | 471 |
| C-H | CC(C#N)CCc1cc[c]cc1 + hydrogen atom, [H] | 473 |

### CC(C#N)CCl

| bond | radicals formed | enthalpy of homolysis (kJ/mol) |
| --- | --- | --- |
| C-C | methyl radical, [CH3] + N#C[CH]CCl | 349 |
| C-C | C[CH]CCl + [C]#N | 487 |
| C-C | C[CH]C#N + [CH2]Cl | 330 |
| C-Cl | [CH2]C(C)C#N + chlorine atom, [Cl] | 354 |
| C-H | [CH2]C(C#N)CCl + hydrogen atom, [H] | 433 |
| C-H | C[C](C#N)CCl + hydrogen atom, [H] | 378 |
| C-H | CC(C#N)[CH]Cl + hydrogen atom, [H] | 413 |

### CC(C#N)C[N+](=O)[O-]

| bond | radicals formed | enthalpy of homolysis (kJ/mol) |
| --- | --- | --- |
| C-C | methyl radical, [CH3] + N#C[CH]C[N+](=O)[O-] | 353 |
| C-C | C[CH]C[N+](=O)[O-] + [C]#N | 486 |
| C-C | C[CH]C#N + [CH2][N+](=O)[O-] | 333 |
| C-H | [CH2]C(C#N)C[N+](=O)[O-] + hydrogen atom, [H] | 433 |
| C-H | C[C](C#N)C[N+](=O)[O-] + hydrogen atom, [H] | 384 |
| C-H | CC(C#N)[CH][N+](=O)[O-] + hydrogen atom, [H] | 412 |
| C-N | [CH2]C(C)C#N + O=[N+][O-] | 252 |

### CC(C#N)Cc1ccc(F)cc1

| bond | radicals formed | enthalpy of homolysis (kJ/mol) |
| --- | --- | --- |
| C-C | methyl radical, [CH3] + N#C[CH]Cc1ccc(F)cc1 | 347 |
| C-C | C[CH]Cc1ccc(F)cc1 + [C]#N | 501 |
| C-C | C[CH]C#N + [CH2]c1ccc(F)cc1 | 291 |
| C-C | [CH2]C(C)C#N + Fc1cc[c]cc1 | 439 |
| C-F | CC(C#N)Cc1cc[c]cc1 + fluorine atom, [F] | 530 |
| C-H | [CH2]C(C#N)Cc1ccc(F)cc1 + hydrogen atom, [H] | 433 |
| C-H | C[C](C#N)Cc1ccc(F)cc1 + hydrogen atom, [H] | 378 |
| C-H | CC(C#N)[CH]c1ccc(F)cc1 + hydrogen atom, [H] | 379 |
| C-H | CC(C#N)Cc1[c]cc(F)cc1 + hydrogen atom, [H] | 472 |
| C-H | CC(C#N)Cc1c[c]c(F)cc1 + hydrogen atom, [H] | 483 |